## Bond dissociation enthalpy by substituent (computed, isolated molecules, 298.15 K, ±2 kJ/mol)

substituent: molecule; product; bond dissociation enthalpy (kJ/mol)
- H: CC(=O)OC(C)CCc1ccccc1; CC([O])=O + C[CH]CCc1ccccc1; 382
- dimethylphosphino: CC(CCc1ccccc1)OC(=O)CP(C)C; C[CH]CCc1ccccc1 + CP(C)CC([O])=O; 384
- 2-oxopropyl: CC(=O)CCC(=O)OC(C)CCc1ccccc1; CC(=O)CCC([O])=O + C[CH]CCc1ccccc1; 390
- 2-hydroxyethyl: CC(CCc1ccccc1)OC(=O)CCCO; C[CH]CCc1ccccc1 + [O]C(=O)CCCO; 392
- difluoromethyl: CC(CCc1ccccc1)OC(=O)CC(F)F; C[CH]CCc1ccccc1 + [O]C(=O)CC(F)F; 394